# Geometry and vibrations (calculated, gas phase, Å, at the energy minimum)

## C=C[C@@H](COC)C[C@@H](C=C)P(C)C, C11H21OP

Frequencies (harmonic, cm-1): 25, 50, 58, 66, 77, 85, 100, 125, 165, 185, 193, 212, 227, 238, 248, 273, 298, 319, 335, 347, 359, 429, 481, 626, 634, 691, 727, 730, 797, 828, 838, 869, 876, 920, 929, 937, 949, 958, 966, 988, 1024, 1030, 1058, 1072, 1104, 1149, 1156, 1171, 1190, 1219, 1227, 1255, 1268, 1300, 1313, 1315, 1321, 1328, 1333, 1363, 1381, 1415, 1458, 1465, 1466, 1468, 1475, 1481, 1484, 1492, 1500, 1511, 1526, 1683, 1690, 2968, 2993, 3010, 3017, 3021, 3023, 3026, 3040, 3048, 3095, 3110, 3111, 3127, 3131, 3134, 3137, 3139, 3141, 3154, 3230, 3231
Zero-point energy: 186.9 kcal/mol
Entropy at 298.15 K (vibrations below 60 cm^-1 counted as 60): 561.6 J/(mol K)
Rotational constants (GHz): 0.928, 0.386, 0.320

34
C=C[C@@H](COC)C[C@@H](C=C)P(C)C
C -1.064 -0.985 0.175
C -4.270 -0.280 -1.455
P 2.230 1.243 -1.190
H 4.232 0.641 0.046
H -4.941 -0.887 -0.839
H -0.083 -0.544 -1.691
H -0.567 -1.946 0.337
H 1.907 3.638 -1.240
H -2.163 -1.793 -1.496
H 1.174 0.525 0.884
C -0.163 -0.100 -0.694
C 1.302 2.802 -0.889
H 0.369 2.809 -1.450
H -0.649 0.868 -0.820
H 2.026 -1.795 -0.948
C -0.945 -0.882 2.676
H -4.123 -0.787 -2.414
H -4.724 0.691 -1.631
C -1.323 -0.355 1.512
H 4.280 2.325 -0.481
O -3.042 -0.062 -0.804
H 2.493 -1.162 2.014
H -0.408 -1.822 2.717
H 1.084 2.945 0.172
C 1.243 0.084 -0.116
H 3.059 -2.652 1.074
C 3.642 1.550 -0.057
H -1.853 0.591 1.495
C -2.370 -1.277 -0.548
C 1.966 -1.223 -0.026
C 2.536 -1.706 1.079
H -3.003 -1.932 0.064
H -1.158 -0.388 3.613
H 3.304 1.868 0.932

## CS[C@@H]1C[C@H]1[Si](C)(C)C, C7H16SSi

Frequencies (harmonic, cm-1): 25, 65, 86, 110, 145, 160, 165, 170, 174, 188, 204, 213, 290, 309, 321, 387, 602, 674, 680, 689, 703, 707, 743, 764, 772, 860, 861, 870, 874, 914, 949, 975, 977, 1026, 1075, 1111, 1133, 1223, 1256, 1287, 1289, 1296, 1342, 1358, 1458, 1459, 1460, 1470, 1471, 1474, 1477, 1490, 1490, 3024, 3026, 3028, 3039, 3106, 3108, 3108, 3110, 3112, 3113, 3123, 3126, 3137, 3141, 3142, 3229
Zero-point energy: 132.9 kcal/mol
Entropy at 298.15 K (vibrations below 60 cm^-1 counted as 60): 485.4 J/(mol K)
Rotational constants (GHz): 1.885, 0.644, 0.576

25
CS[C@@H]1C[C@H]1[Si](C)(C)C
H 3.151 1.608 2.771
Si -0.735 0.054 -0.925
C -0.625 -0.319 -2.751
C 0.707 -2.045 0.578
C -2.302 -0.690 -0.226
H -3.174 -0.238 -0.702
H 0.281 0.106 -3.186
H 1.383 1.714 2.768
H -0.192 -0.590 1.975
C -0.742 1.903 -0.653
H -1.479 0.099 -3.287
S 2.206 -0.523 2.378
H -1.576 2.379 -1.171
H -0.211 -2.613 0.536
H 1.714 -0.394 -0.441
H -0.608 -1.394 -2.933
H -2.352 -1.765 -0.402
H -0.828 2.139 0.409
H 1.613 -2.631 0.534
H 2.272 1.591 1.229
H 0.180 2.356 -1.020
H -2.392 -0.520 0.848
C 0.727 -0.833 1.455
C 2.245 1.274 2.270
C 0.739 -0.669 -0.052

## CO[C@@H](Oc1ccc(NO)nn1)c1cnns1, C8H9N5O3S

Frequencies (harmonic, cm-1): 20, 37, 49, 74, 89, 110, 127, 142, 163, 199, 232, 293, 306, 354, 369, 382, 415, 443, 474, 518, 554, 594, 612, 638, 648, 658, 755, 761, 768, 792, 854, 874, 894, 903, 916, 979, 994, 1032, 1037, 1072, 1121, 1123, 1160, 1186, 1215, 1228, 1244, 1283, 1296, 1310, 1333, 1360, 1393, 1402, 1410, 1456, 1480, 1498, 1500, 1520, 1544, 1616, 1654, 3028, 3066, 3106, 3166, 3217, 3234, 3256, 3517, 3823
Zero-point energy: 117.0 kcal/mol
Entropy at 298.15 K (vibrations below 60 cm^-1 counted as 60): 531.6 J/(mol K)
Rotational constants (GHz): 0.785, 0.230, 0.195

26
CO[C@@H](Oc1ccc(NO)nn1)c1cnns1
C -1.059 2.012 -1.709
O 0.042 -3.172 0.634
C 0.592 -0.413 2.896
C 0.019 -1.432 2.182
S -1.100 -2.197 3.192
O 0.155 4.260 -2.836
H 1.270 -1.532 0.447
N 0.714 0.675 -0.070
H -0.195 -3.277 -1.426
H -2.225 0.205 -1.627
C -0.394 0.107 -0.483
H 0.311 -4.759 -0.583
H -0.363 5.062 -2.734
N 0.129 -0.298 4.174
N 1.001 1.927 -0.475
H 1.478 -3.440 -0.834
H -1.714 2.580 -2.350
N -0.771 -1.168 4.479
C -1.334 0.734 -1.324
H 1.335 0.273 2.529
C 0.432 -3.682 -0.634
H 1.473 4.029 -1.379
C 0.145 2.573 -1.236
N 0.473 3.912 -1.492
C 0.265 -1.819 0.761
O -0.679 -1.158 -0.104

## O=C(O)/C=N/OC(=O)CCCl, C5H6ClNO4

Frequencies (harmonic, cm-1): 34, 36, 63, 66, 106, 144, 168, 239, 280, 289, 336, 469, 542, 572, 638, 674, 712, 736, 785, 804, 909, 967, 979, 994, 1029, 1093, 1126, 1173, 1246, 1290, 1310, 1314, 1391, 1408, 1471, 1503, 1667, 1839, 1854, 3070, 3112, 3114, 3175, 3186, 3698
Zero-point energy: 73.8 kcal/mol
Entropy at 298.15 K (vibrations below 60 cm^-1 counted as 60): 457.6 J/(mol K)
Rotational constants (GHz): 4.600, 0.261, 0.248

17
O=C(O)/C=N/OC(=O)CCCl
O -0.716 0.313 -1.450
C 0.222 -0.050 -0.813
H 0.801 -1.125 -3.274
O -3.154 1.067 2.367
Cl 3.138 -1.012 -3.470
C -0.907 0.233 2.403
O 0.251 -0.116 0.567
N -0.950 0.302 1.134
H -0.052 -0.106 2.976
H 2.332 0.135 -0.935
O -2.192 0.640 4.331
H 1.392 0.538 -3.229
H -2.883 1.004 1.439
C 1.552 -0.506 -1.345
H 1.751 -1.513 -0.978
C -2.139 0.663 3.134
C 1.557 -0.467 -2.857

## C[Si](C)(C)[C@@H]1CSc2c1cnnc2C(F)(F)F, C10H13F3N2SSi

Frequencies (harmonic, cm-1): 21, 23, 40, 78, 107, 142, 144, 146, 168, 170, 183, 189, 202, 215, 224, 258, 292, 302, 329, 361, 437, 500, 513, 520, 546, 593, 604, 637, 654, 681, 682, 702, 704, 728, 734, 767, 777, 796, 816, 865, 867, 870, 927, 944, 966, 1016, 1085, 1103, 1112, 1174, 1181, 1203, 1208, 1235, 1249, 1286, 1293, 1295, 1302, 1335, 1404, 1454, 1457, 1461, 1462, 1468, 1471, 1477, 1500, 1574, 1589, 3028, 3028, 3029, 3039, 3060, 3108, 3109, 3111, 3112, 3117, 3118, 3121, 3185
Zero-point energy: 137.2 kcal/mol
Entropy at 298.15 K (vibrations below 60 cm^-1 counted as 60): 571.5 J/(mol K)
Rotational constants (GHz): 0.733, 0.258, 0.227

30
C[Si](C)(C)[C@@H]1CSc2c1cnnc2C(F)(F)F
N -0.367 3.463 -0.738
F -1.516 4.793 1.214
C 1.172 -0.436 -0.080
Si -0.177 -1.733 -0.465
H -0.200 -4.191 -0.264
F -1.386 3.092 2.527
H 1.435 -3.618 -0.582
F 0.326 4.366 2.242
H 0.750 -3.492 1.040
C 0.521 -3.408 -0.023
C -1.722 -1.383 0.513
H -1.558 -1.485 1.585
C -0.260 2.935 0.478
C -0.541 -1.659 -2.293
C 0.693 0.945 -0.392
C 0.560 1.562 -1.629
C -0.721 3.817 1.613
C 1.596 -0.397 1.400
H 0.875 1.071 -2.541
S 0.536 0.840 2.231
H 2.633 -0.082 1.510
H 0.357 -1.810 -2.894
H -2.092 -0.374 0.329
H -2.508 -2.084 0.223
H 1.465 -1.346 1.916
H -1.251 -2.444 -2.559
C 0.282 1.673 0.718
N 0.052 2.787 -1.797
H -0.986 -0.706 -2.580
H 2.033 -0.697 -0.702

## O[C@@H](CF)CCl, C3H6ClFO

Frequencies (harmonic, cm-1): 76, 172, 215, 246, 387, 403, 479, 567, 730, 862, 915, 1043, 1068, 1110, 1141, 1223, 1259, 1277, 1329, 1368, 1427, 1434, 1478, 1518, 3066, 3075, 3107, 3139, 3175, 3782
Zero-point energy: 58.7 kcal/mol
Entropy at 298.15 K (vibrations below 60 cm^-1 counted as 60): 343.8 J/(mol K)
Rotational constants (GHz): 3.669, 2.016, 1.551

12
O[C@@H](CF)CCl
C 0.213 0.687 1.072
Cl -1.462 1.318 1.134
H 1.325 -0.876 0.197
H -0.942 0.322 -1.451
C 0.060 -0.088 -1.327
H -1.427 -1.158 0.629
H 0.853 1.504 0.753
H 0.191 -0.951 -1.974
F 0.975 0.887 -1.698
O -0.557 -1.539 0.470
C 0.309 -0.484 0.116
H 0.463 0.377 2.081